**Bond lengths and angles, computed (gas phase, atoms numbered as in the SMILES, hydrogens last)**

**C=CC(C=C)N/C=C\CC(C)=O**

bond	length (Å)
C1=C2	1.331
C2-C3	1.502
C3-C4	1.505
C4=C5	1.331
C3-N6	1.463
N6-C7	1.381
C7=C8	1.343
C8-C9	1.509
C9-C10	1.513
C10-C11	1.504
C10=O12	1.217
C1-H13	1.083
C1-H14	1.080
C2-H15	1.085
C3-H16	1.095
C4-H17	1.084
C5-H18	1.081
C5-H19	1.080
N6-H20	1.013
C7-H21	1.083
C8-H22	1.079
C9-H23	1.089
C9-H24	1.091
C11-H25	1.091
C11-H26	1.085
C11-H27	1.089

angle	value (degrees)
C1-C2-C3	123.9
C2-C3-C4	113.5
C2-C3-N6	111.5
C4-C3-N6	108.2
C3-C4-C5	125.2
C3-N6-C7	117.6
N6-C7-C8	125.8
C7-C8-C9	122.4
C8-C9-C10	107.9
C9-C10-C11	117.1
C9-C10-O12	120.9
C11-C10-O12	121.9

**C=CC(C=C)N/C=C\CF**

bond	length (Å)
C1=C2	1.331
C2-C3	1.506
C3-C4	1.508
C4=C5	1.331
C3-N6	1.453
N6-C7	1.377
C7=C8	1.343
C8-C9	1.486
C9-F10	1.411
C1-H11	1.082
C1-H12	1.080
C2-H13	1.085
C3-H14	1.096
C4-H15	1.083
C5-H16	1.081
C5-H17	1.080
N6-H18	1.009
C7-H19	1.083
C8-H20	1.078
C9-H21	1.092
C9-H22	1.087

angle	value (degrees)
C1-C2-C3	124.9
C2-C3-C4	112.9
C2-C3-N6	114.4
C4-C3-N6	108.1
C3-C4-C5	125.0
C3-N6-C7	119.2
N6-C7-C8	125.1
C7-C8-C9	121.6
C8-C9-F10	110.9

**C=CC(C=C)N/C=C/CO**

bond	length (Å)
C1=C2	1.331
C2-C3	1.508
C3-C4	1.508
C4=C5	1.330
C3-N6	1.446
N6-C7	1.378
C7=C8	1.342
C8-C9	1.490
C9-O10	1.428
C1-H11	1.080
C1-H12	1.081
C2-H13	1.083
C3-H14	1.096
C4-H15	1.084
C5-H16	1.081
C5-H17	1.080
N6-H18	1.004
C7-H19	1.084
C8-H20	1.082
C9-H21	1.095
C9-H22	1.089
O10-H23	0.960

angle	value (degrees)
C1-C2-C3	125.0
C2-C3-C4	112.7
C2-C3-N6	107.7
C4-C3-N6	115.3
C3-C4-C5	125.1
C3-N6-C7	122.5
N6-C7-C8	127.4
C7-C8-C9	121.3
C8-C9-O10	112.4